Effects of one substituent (computed, gas phase, 298.15 K, ±0.02 eV)

**Bond dissociation enthalpy**

| substituent | molecule | product | bond dissociation enthalpy (eV) |
| --- | --- | --- | --- |
| tert-butyl | CC(C)(C)c1ccc(C2CC2)[nH]1 | CC(C)(C)c1c[c]c(C2CC2)[nH]1 + [H] | 5.166 |
| methylthio | CSc1ccc(C2CC2)[nH]1 | CSc1c[c]c(C2CC2)[nH]1 + [H] | 5.161 |
| carbamoyl | NC(=O)c1ccc(C2CC2)[nH]1 | NC(=O)c1c[c]c(C2CC2)[nH]1 + [H] | 5.172 |
| isopropyl | CC(C)c1ccc(C2CC2)[nH]1 | CC(C)c1c[c]c(C2CC2)[nH]1 + [H] | 5.165 |
| trifluoromethyl | FC(F)(F)c1ccc(C2CC2)[nH]1 | FC(F)(F)c1c[c]c(C2CC2)[nH]1 + [H] | 5.197 |
| formyl | O=Cc1ccc(C2CC2)[nH]1 | O=Cc1c[c]c(C2CC2)[nH]1 + [H] | 5.173 |
| cyano | N#Cc1ccc(C2CC2)[nH]1 | N#Cc1c[c]c(C2CC2)[nH]1 + [H] | 5.201 |
| bromo | Brc1ccc(C2CC2)[nH]1 | Brc1c[c]c(C2CC2)[nH]1 + [H] | 5.173 |

| substituent | molecule | product | bond dissociation enthalpy (eV) |
| --- | --- | --- | --- |
| trifluoromethyl | COP(=O)(OC)c1ccc(C(F)(F)F)cc1 | COP(=O)(OC)c1c[c]c(C(F)(F)F)cc1 + [H] | 4.956 |
| methylsulfonyl | COP(=O)(OC)c1ccc(S(C)(=O)=O)cc1 | COP(=O)(OC)c1c[c]c(S(C)(=O)=O)cc1 + [H] | 4.965 |
| isopropyl | COP(=O)(OC)c1ccc(C(C)C)cc1 | COP(=O)(OC)c1c[c]c(C(C)C)cc1 + [H] | 4.866 |
| dimethylamino | COP(=O)(OC)c1ccc(N(C)C)cc1 | COP(=O)(OC)c1c[c]c(N(C)C)cc1 + [H] | 4.831 |
| formyl | COP(=O)(OC)c1ccc(C=O)cc1 | COP(=O)(OC)c1c[c]c(C=O)cc1 + [H] | 4.923 |
| H | COP(=O)(OC)c1ccccc1 | COP(=O)(OC)c1c[c]ccc1 + [H] | 4.893 |
| ethynyl | C#Cc1ccc(P(=O)(OC)OC)cc1 | C#Cc1[c]cc(P(=O)(OC)OC)cc1 + [H] | 4.948 |
| carboxy | COP(=O)(OC)c1ccc(C(=O)O)cc1 | COP(=O)(OC)c1c[c]c(C(=O)O)cc1 + [H] | 4.946 |

**Proton affinity**

| substituent | molecule | product | proton affinity (eV) |
| --- | --- | --- | --- |
| cyano | N#CCNC(=O)C(N)[N+](=O)[O-] | N#CCNC(=[OH+])C(N)[N+](=O)[O-] | 8.598 |
| formyl | NC(C(=O)NCC=O)[N+](=O)[O-] | NC(C(=[OH+])NCC=O)[N+](=O)[O-] | 8.985 |
| chloro | NC(C(=O)NCCl)[N+](=O)[O-] | NC(C(=[OH+])NCCl)[N+](=O)[O-] | 8.753 |
| methoxycarbonyl | COC(=O)CNC(=O)C(N)[N+](=O)[O-] | COC(=O)CNC(=[OH+])C(N)[N+](=O)[O-] | 9.151 |
| isopropyl | CC(C)CNC(=O)C(N)[N+](=O)[O-] | CC(C)CNC(=[OH+])C(N)[N+](=O)[O-] | 9.134 |
| ethyl | CCCNC(=O)C(N)[N+](=O)[O-] | CCCNC(=[OH+])C(N)[N+](=O)[O-] | 9.153 |
| benzyl | NC(C(=O)NCCc1ccccc1)[N+](=O)[O-] | NC(C(=[OH+])NCCc1ccccc1)[N+](=O)[O-] | 9.234 |
| ethynyl | C#CCNC(=O)C(N)[N+](=O)[O-] | C#CCNC(=[OH+])C(N)[N+](=O)[O-] | 8.963 |